Bonds broken and formed, computed (gas phase, 298.15 K, bond dissociation enthalpies in kJ/mol, ±1.9 kJ/mol):

NNc1nnns1 + Cl → NCl + Nc1nnns1
Broken: N-N in NNc1nnns1 254.2, Cl-H in Cl 431.1
Formed: N-Cl in NCl 256.4, N-H in Nc1nnns1 406.4
ΔH = 685.3 - 662.8 = 22.5 kJ/mol